**Vibrations of OCCc1ncc2c(n1)S[C@H]1CC[C@H]21, C10H12N2OS, computed (gas phase, harmonic)**

Harmonic vibrations (cm^-1): 25, 75, 126, 154, 181, 198, 250, 266, 305, 370, 405, 417, 429, 489, 501, 540, 592, 614, 672, 685, 720, 776, 798, 843, 863, 891, 903, 962, 962, 981, 1030, 1032, 1078, 1080, 1108, 1113, 1134, 1176, 1199, 1202, 1220, 1229, 1237, 1249, 1287, 1295, 1316, 1345, 1359, 1397, 1404, 1412, 1443, 1453, 1469, 1492, 1506, 1513, 1569, 1636, 2991, 3009, 3041, 3043, 3083, 3086, 3099, 3102, 3148, 3160, 3177, 3739
Zero-point energy: 5.744 eV
Entropy at 298.15 K (vibrations below 60 cm^-1 counted as 60): 448.3 J/(mol K)
Rotational constants (GHz): 1.694, 0.329, 0.282